# Deprotonation enthalpies (calculated, isolated molecules, 298.15 K, machine-learned potential, ±2 kJ/mol)

## C=CS(C)=O

| ion formed | atom | deprotonation enthalpy (kJ/mol) |
| --- | --- | --- |
| C=CS([CH2-])=O | C | 1558.3 |

## CSC1CC(O)OC1=O

| ion formed | atom | deprotonation enthalpy (kJ/mol) |
| --- | --- | --- |
| CS[C-]1CC(O)OC1=O | C | 1475.2 |

## O=CCCOC(F)(F)F

| ion formed | atom | deprotonation enthalpy (kJ/mol) |
| --- | --- | --- |
| O=C[CH-]COC(F)(F)F | C | 1457.2 |

## CC(=O)NCSCCl

| ion formed | atom | deprotonation enthalpy (kJ/mol) |
| --- | --- | --- |
| CC(=O)[N-]CSCCl | N | 1455.6 |
| [CH2-]C(=O)NCSCCl | C | 1527.0 |

## CC1CC(Br)OC1=O

| ion formed | atom | deprotonation enthalpy (kJ/mol) |
| --- | --- | --- |
| C[C-]1CC(Br)OC1=O | C | 1489.7 |

## CC(C)CNS(C)(=O)=O

| ion formed | atom | deprotonation enthalpy (kJ/mol) |
| --- | --- | --- |
| CC(C)C[N-]S(C)(=O)=O | N | 1449.0 |
| [CH2-]S(=O)(=O)NCC(C)C | C | 1540.1 |